Computed isomers (gas phase, 298.15 K)

C7H13F3N2O (±0.2 kcal/mol):

isomer	ΔH relative to the lowest isomer listed (kcal/mol)
CN(C)/C=C\N(C)COC(F)(F)F	1.9
CN(C)/C=C/N(C)COC(F)(F)F	0.0

C7H13NO3 (±0.2 kcal/mol):

isomer	ΔH relative to the lowest isomer listed (kcal/mol)
O=[N+]([O-])[C@@H]1CCCC[C@@H]1CO	0.4
O=[N+]([O-])[C@@H]1CCCC[C@H]1CO	0.0

C7H10O4 (±0.2 kcal/mol):

isomer	ΔH relative to the lowest isomer listed (kcal/mol)
COC(=O)[C@@H]1CO[C@@H](C=O)C1	0.6
COC(=O)[C@@H]1CO[C@H](C=O)C1	0.0

C15H19N3O5 (±0.3 kcal/mol):

isomer	ΔH relative to the lowest isomer listed (kcal/mol)
CCO[C@@H](CCCc1ccccc1)[C@@H](Oc1conn1)[N+](=O)[O-]	2.4
CCO[C@@H](CCCc1ccccc1)[C@H](Oc1conn1)[N+](=O)[O-]	0.0

C13H12N4OS (±0.3 kcal/mol):

isomer	ΔH relative to the lowest isomer listed (kcal/mol)
C#C[C@@H]1C[C@@H](/N=C\c2cnc3cnoc3n2)CCS1	7.3
C#C[C@@H]1C[C@H](/N=C\c2cnc3cnoc3n2)CCS1	6.9
C#C[C@@H]1C[C@H](/N=C/c2cnc3cnoc3n2)CCS1	0.8
C#C[C@@H]1C[C@@H](/N=C/c2cnc3cnoc3n2)CCS1	0.0

C9H18N4 (±0.2 kcal/mol):

isomer	ΔH relative to the lowest isomer listed (kcal/mol)
CN[C@@H]1[C@@H](C#N)CNN1C(C)(C)C	0.7
CN[C@@H]1[C@H](C#N)CNN1C(C)(C)C	0.0

C13H16O (±0.2 kcal/mol):

isomer	ΔH relative to the lowest isomer listed (kcal/mol)
COC/C(=C/c1ccccc1)C1CC1	0.2
COC/C(=C\c1ccccc1)C1CC1	0.0

C9H13NOS (±0.5 kcal/mol):

isomer	ΔH relative to the lowest isomer listed (kcal/mol)
C#C[C@@H]1C[C@@H]2CCN[C@]2(OC)S1	67.7
C[S@@](=O)c1ccc(C2CCC2)[nH]1	55.6
CC(=O)Nc1ccc(C(C)C)s1	8.0
CC(=O)NCCCc1cccs1	7.9
CC(=O)Nc1cscc1C(C)C	5.9
CC(C)(C)c1ccc(C(N)=O)s1	0.0